Geometry and vibrations, computed (isolated molecules, Å, at the energy minimum):

C[C@@]12C[C@H]3CNC[C@@H]3C[C@@H]1C[C@@H]2S(N)(=O)=O, C11H20N2O2S

36
C11H20N2O2S
H 2.136 1.680 2.032
C -0.757 -0.999 -0.915
C -1.365 -1.985 -1.904
H 0.688 -1.822 2.119
H 0.747 -2.413 -0.352
H -0.597 -0.677 1.752
H 0.510 1.220 2.568
C 1.129 0.634 -0.379
C -1.220 -2.985 0.272
O -1.815 1.334 1.210
H -0.844 -3.928 0.669
H -1.702 3.585 2.154
N -1.048 3.669 1.389
N -1.742 -3.166 -1.097
H 2.993 0.111 -1.328
H 2.340 1.674 -1.840
C 1.344 -0.119 0.975
C 0.288 -1.166 1.343
O -1.449 2.656 -0.868
C 0.650 1.884 0.434
H 0.939 -0.583 -2.117
H -1.212 4.494 0.831
H -2.743 -3.282 -1.084
S -1.068 2.303 0.465
H -1.566 -0.464 -0.410
H -2.224 -1.579 -2.438
C 0.263 -0.021 -1.463
H -1.983 -2.603 0.961
C 2.478 1.009 -0.985
H -0.203 0.753 -2.076
C -0.130 -1.939 0.109
H -0.617 -2.273 -2.650
H 3.120 1.512 -0.261
H 2.339 -0.564 1.039
H 1.124 2.815 0.122
C 1.195 1.231 1.723

Harmonic vibrations (cm^-1): 42, 66, 91, 99, 146, 156, 184, 223, 247, 254, 268, 294, 320, 324, 358, 387, 400, 427, 444, 481, 515, 524, 575, 600, 636, 644, 681, 718, 760, 790, 835, 845, 881, 908, 936, 942, 958, 968, 984, 998, 1030, 1046, 1069, 1081, 1085, 1098, 1101, 1120, 1143, 1155, 1156, 1173, 1186, 1192, 1216, 1228, 1245, 1261, 1268, 1274, 1293, 1307, 1314, 1320, 1335, 1346, 1368, 1379, 1383, 1396, 1408, 1415, 1425, 1447, 1481, 1484, 1502, 1502, 1503, 1522, 1529, 1592, 2982, 2994, 3005, 3009, 3022, 3035, 3051, 3053, 3070, 3076, 3078, 3082, 3084, 3091, 3099, 3108, 3136, 3535, 3577, 3648
Zero-point energy: 8.556 eV
Entropy at 298.15 K (vibrations below 60 cm^-1 counted as 60): 508.5 J/(mol K)
Rotational constants (GHz): 0.778, 0.382, 0.343

C=Cc1cscc1C(C)=O, C8H8OS

18
C8H8OS
C 0.182 -1.624 -0.993
C -1.557 0.075 -0.389
H -0.462 -2.313 -1.512
H 3.104 -0.249 0.348
S 1.841 -1.962 -0.837
H -3.553 -0.210 -1.053
H -2.699 -1.722 -0.679
C 0.933 1.487 0.947
C 1.744 1.767 1.971
C 2.109 -0.517 0.036
C 0.963 0.211 0.222
H 1.705 2.729 2.459
H 0.197 2.209 0.627
C -2.604 -0.731 -1.122
C -0.166 -0.438 -0.394
H -2.328 -0.858 -2.168
O -1.855 1.107 0.180
H 2.446 1.040 2.357

Harmonic vibrations (cm^-1): 41, 87, 146, 150, 180, 220, 251, 352, 392, 465, 502, 542, 569, 627, 647, 710, 750, 774, 821, 890, 902, 933, 953, 1014, 1036, 1046, 1082, 1186, 1195, 1260, 1324, 1383, 1413, 1447, 1479, 1485, 1489, 1559, 1673, 1737, 3048, 3120, 3148, 3166, 3211, 3244, 3249, 3253
Zero-point energy: 3.729 eV
Entropy at 298.15 K (vibrations below 60 cm^-1 counted as 60): 410.9 J/(mol K)
Rotational constants (GHz): 1.364, 1.142, 0.629

C#C/C=C/[C@@H](C=O)CC=C, C9H10O

20
C9H10O
H 1.534 2.748 -2.102
C 1.045 1.714 -0.333
C 0.605 -3.017 3.116
H -2.340 -1.402 -1.340
C 0.295 -1.810 0.798
C -0.683 -0.065 -0.715
H -0.661 1.892 -1.602
C -2.101 -0.334 -1.185
H 1.419 1.343 0.616
C -0.499 -0.747 0.608
C -0.390 1.435 -0.650
H 0.733 -3.507 4.049
O -2.931 0.520 -1.369
H -0.020 -0.545 -1.443
H -1.042 1.880 0.106
C 1.873 2.366 -1.148
H -1.059 -0.345 1.446
H 2.905 2.540 -0.881
H 0.864 -2.212 -0.031
C 0.452 -2.454 2.060

Harmonic vibrations (cm^-1): 43, 62, 77, 88, 128, 147, 175, 275, 322, 341, 356, 436, 494, 533, 629, 650, 660, 691, 840, 868, 889, 940, 965, 982, 991, 1021, 1038, 1060, 1137, 1170, 1222, 1268, 1297, 1322, 1325, 1348, 1366, 1414, 1461, 1486, 1676, 1695, 1778, 2162, 2930, 3022, 3044, 3098, 3142, 3152, 3153, 3162, 3237, 3462
Zero-point energy: 4.354 eV
Entropy at 298.15 K (vibrations below 60 cm^-1 counted as 60): 443.8 J/(mol K)
Rotational constants (GHz): 1.534, 0.771, 0.541

FC/N=C/C=C\c1ccc(Cl)cc1, C10H9ClFN

22
C10H9ClFN
C -1.730 0.621 -1.007
N -0.564 1.267 -2.957
C 0.527 0.383 1.162
H -1.817 -1.937 1.913
C 1.556 -0.062 1.981
H -2.793 0.050 0.686
C 0.150 -1.873 2.746
C -0.871 -1.413 1.927
H 0.668 1.284 0.582
H 0.860 2.351 -3.958
F 1.731 0.730 -3.170
H 0.013 -2.744 3.369
C -0.520 0.701 -1.813
C 0.612 1.311 -3.753
H 0.424 0.782 -4.687
H 2.497 0.466 2.024
H -2.636 0.938 -1.506
C -1.805 0.144 0.248
H 0.392 0.246 -1.435
C 1.362 -1.194 2.761
C -0.694 -0.295 1.105
Cl 2.641 -1.757 3.780

Harmonic vibrations (cm^-1): 33, 55, 58, 105, 155, 183, 248, 254, 305, 328, 341, 406, 421, 466, 536, 606, 637, 664, 700, 740, 785, 818, 845, 865, 969, 980, 992, 1006, 1014, 1034, 1072, 1112, 1115, 1122, 1128, 1199, 1212, 1254, 1290, 1309, 1333, 1366, 1411, 1426, 1455, 1503, 1530, 1608, 1641, 1662, 1697, 3068, 3121, 3127, 3154, 3183, 3189, 3196, 3214, 3215
Zero-point energy: 4.554 eV
Entropy at 298.15 K (vibrations below 60 cm^-1 counted as 60): 460.4 J/(mol K)
Rotational constants (GHz): 1.283, 0.296, 0.250

C#CCSCOC(C)=O, C6H8O2S

17
C6H8O2S
C 2.532 -0.675 -1.446
C -2.309 0.601 -0.279
O 0.792 0.502 -0.393
H -1.847 0.189 -1.174
H -3.250 1.068 -0.566
H -0.084 0.206 1.458
H 1.995 -1.592 -1.681
S -1.273 1.958 0.345
H 0.854 1.707 1.301
C 1.980 -0.104 -0.176
H 2.389 0.019 -2.269
C 0.174 1.027 0.791
H 3.584 -0.902 -1.310
H -2.821 -2.076 2.254
C -2.678 -1.313 1.530
C -2.535 -0.445 0.706
O 2.496 -0.171 0.909

Harmonic vibrations (cm^-1): 25, 37, 61, 83, 131, 179, 197, 272, 320, 339, 439, 471, 602, 629, 651, 659, 726, 808, 862, 924, 954, 982, 994, 1057, 1072, 1210, 1256, 1263, 1277, 1352, 1411, 1465, 1481, 1484, 1489, 1802, 2176, 3066, 3072, 3076, 3123, 3141, 3144, 3182, 3463
Zero-point energy: 3.497 eV
Entropy at 298.15 K (vibrations below 60 cm^-1 counted as 60): 435.8 J/(mol K)
Rotational constants (GHz): 2.148, 0.765, 0.680